Calculated bond dissociation enthalpies of NC(=O)C1(Cl)CCCc2c(C(=O)O)cccc21 (isolated molecules, 298.15 K, ±3 kJ/mol)

| bond | radicals formed | bond dissociation enthalpy (kJ/mol) |
| --- | --- | --- |
| C-Cl | NC(=O)[C]1CCCc2c1cccc2C(=O)O + chlorine atom ([Cl]) | 293 |
| C-C | N[C]=O + O=C(O)c1cccc2c1CCC[C]2Cl | 296 |
| C-H | NC(=O)C1(Cl)CC[CH]c2c(C(=O)O)cccc21 + hydrogen atom ([H]) | 358 |
| C-H | NC(=O)C1(Cl)[CH]CCc2c(C(=O)O)cccc21 + hydrogen atom ([H]) | 413 |
| C-H | NC(=O)C1(Cl)C[CH]Cc2c(C(=O)O)cccc21 + hydrogen atom ([H]) | 415 |
| C-N | amino radical ([NH2]) + O=[C]C1(Cl)CCCc2c(C(=O)O)cccc21 | 418 |
| C-C | NC(=O)C1(Cl)CCCc2[c]cccc21 + O=[C]O | 436 |
| C-O | NC(=O)C1(Cl)CCCc2c([C]=O)cccc21 + hydroxyl radical ([OH]) | 450 |
| O-H | NC(=O)C1(Cl)CCCc2c(C([O])=O)cccc21 + hydrogen atom ([H]) | 453 |
| C-H | NC(=O)C1(Cl)CCCc2c1[c]ccc2C(=O)O + hydrogen atom ([H]) | 471 |
| C-H | NC(=O)C1(Cl)CCCc2c(C(=O)O)[c]ccc21 + hydrogen atom ([H]) | 474 |
| C-H | NC(=O)C1(Cl)CCCc2c(C(=O)O)c[c]cc21 + hydrogen atom ([H]) | 475 |
| N-H | [NH]C(=O)C1(Cl)CCCc2c(C(=O)O)cccc21 + hydrogen atom ([H]) | 477 |